Relaxed molecules: computed positions (Å); atoms in the order of the SMILES, hydrogens last

N1: at (1.295, -0.591, -2.436)
C2: at (0.404, -0.310, -1.642)
N3: at (-0.606, -0.111, -0.990)
C4: at (-0.765, -0.490, 0.402)
C5: at (-0.357, 0.640, 1.322)
Cl6: at (1.395, 0.956, 1.211)
H7: at (2.079, 0.044, -2.488)
H8: at (-1.821, -0.697, 0.574)
H9: at (-0.194, -1.388, 0.641)
H10: at (-0.862, 1.562, 1.051)
H11: at (-0.570, 0.387, 2.356)

Bonds of each atom but hydrogen, with their lengths:
N1: C2 1.226, H7 1.010
C2: N1 1.226, N3 1.219
N3: C2 1.219, C4 1.451
C4: N3 1.451, C5 1.513, H8 1.090, H9 1.091
C5: C4 1.513, Cl6 1.784, H10 1.086, H11 1.086
Cl6: C5 1.784

Double bonds: N1=C2, C2=N3

SMILES: N=C=NCCCl

---

C1: at (-2.570, 2.837, 3.129)
C2: at (-1.846, 1.711, 2.446)
C3: at (-1.042, 0.834, 3.178)
C4: at (-0.385, -0.218, 2.559)
C5: at (-0.490, -0.423, 1.179)
C6: at (0.225, -1.547, 0.559)
C7: at (0.825, -1.569, -0.647)
C8: at (0.984, -0.435, -1.543)
C9: at (1.438, -0.493, -2.807)
C10: at (1.843, -1.724, -3.562)
N11: at (3.269, -1.775, -3.898)
C12: at (-1.312, 0.441, 0.450)
C13: at (-1.973, 1.492, 1.077)
H14: at (-1.891, 3.413, 3.756)
H15: at (-3.020, 3.511, 2.404)
H16: at (-3.364, 2.456, 3.773)
H17: at (-0.933, 0.979, 4.246)
H18: at (0.231, -0.886, 3.148)
H19: at (0.284, -2.447, 1.161)
H20: at (1.277, -2.506, -0.949)
H21: at (0.749, 0.539, -1.133)
H22: at (1.558, 0.443, -3.344)
H23: at (1.594, -2.623, -3.003)
H24: at (1.285, -1.780, -4.497)
H25: at (3.506, -1.007, -4.514)
H26: at (3.816, -1.639, -3.057)
H27: at (-1.455, 0.274, -0.608)
H28: at (-2.607, 2.145, 0.491)

Bonds of each atom but hydrogen, with their lengths:
C1: C2 1.503, H14 1.089, H15 1.087, H16 1.091
C2: C1 1.503, C3 1.397, C13 1.392
C3: C2 1.397, C4 1.386, H17 1.083
C4: C3 1.386, C5 1.399, H18 1.083
C5: C4 1.399, C6 1.469, C12 1.398
C6: C5 1.469, C7 1.347, H19 1.084
C7: C6 1.347, C8 1.454, H20 1.083
C8: C7 1.454, C9 1.344, H21 1.083
C9: C8 1.344, C10 1.500, H22 1.086
C10: C9 1.500, N11 1.466, H23 1.088, H24 1.090
N11: C10 1.466, H25 1.013, H26 1.012
C12: C5 1.398, C13 1.391, H27 1.081
C13: C2 1.392, C12 1.391, H28 1.082

Double bonds: C6=C7, C8=C9
Aromatic bonds: C2:C3, C2:C13, C3:C4, C4:C5, C5:C12, C12:C13

SMILES: Cc1ccc(/C=C\C=C/CN)cc1